## Computed electron affinities of radicals (gas phase, 298.15 K, from a machine-learned potential, ±2 kJ/mol)

radical: anion; electron affinity (kJ/mol)
CC(CC(C)(C)C)O[O]: CC(CC(C)(C)C)O[O-]; 131
CC([CH]C(N)=O)C1CC1: CC([CH-]C(N)=O)C1CC1; 152
C[C](CC(N)=O)C(N)=O: C[C-](CC(N)=O)C(N)=O; 178
CC([CH]C(N)=O)C(N)=O: CC([CH-]C(N)=O)C(N)=O; 199
CC([CH]C(N)=O)[N+](=O)[O-]: CC([CH-]C(N)=O)[N+](=O)[O-]; 220
CC(CC([NH])=O)C1CC1: CC(CC([NH-])=O)C1CC1; 275
CC(CC([NH])=O)[N+](=O)[O-]: CC(CC([NH-])=O)[N+](=O)[O-]; 326
CC(CC([NH])=O)C(N)=O: CC(CC([NH-])=O)C(N)=O; 334
CC(CC(N)=O)C([NH])=O: CC(CC(N)=O)C([NH-])=O; 337